# Conformers of C1CCS[C@@H]2CCCC[C@H]2CC1, computed (isolated molecules, atoms numbered as in the SMILES, hydrogens last, ±0.1 kcal/mol)

conformer  shape                                       energy above the lowest (kcal/mol)
1          S4 on C5 equatorial; C11 on C10 equatorial  0.00
2          S4 on C5 equatorial; C11 on C10 equatorial  1.14
3          differs in other angles                     4.91
4          differs in other angles                     6.53
5          differs in other angles                     6.54